Bond lengths and angles, computed (gas phase, atoms numbered as in the SMILES, hydrogens last)

C1CCCC(CO[C@@H]2CC[C@H]3CCC[C@H]32)CC1:

bond: length (Å)
C1-C2: 1.524
C2-C3: 1.527
C3-C4: 1.530
C4-C5: 1.529
C5-C6: 1.519
C6-O7: 1.414
O7-C8: 1.421
C8-C9: 1.529
C9-C10: 1.529
C10-C11: 1.535
C11-C12: 1.538
C12-C13: 1.526
C13-C14: 1.526
C14-C15: 1.537
C5-C16: 1.539
C16-C17: 1.531
C17-C1: 1.528
C15-C8: 1.527
C15-C11: 1.561
C1-H18: 1.095
C1-H19: 1.093
C2-H20: 1.092
C2-H21: 1.094
C3-H22: 1.095
C3-H23: 1.092
C4-H24: 1.093
C4-H25: 1.092
C5-H26: 1.095
C6-H27: 1.095
C6-H28: 1.098
C8-H29: 1.096
C9-H30: 1.093
C9-H31: 1.089
C10-H32: 1.090
C10-H33: 1.090
C11-H34: 1.090
C12-H35: 1.094
C12-H36: 1.089
C13-H37: 1.089
C13-H38: 1.093
C14-H39: 1.089
C14-H40: 1.094
C15-H41: 1.089
C16-H42: 1.093
C16-H43: 1.093
C17-H44: 1.093
C17-H45: 1.091

angle: value (degrees)
C2-C1-C17: 115.4
C1-C2-C3: 115.4
C2-C3-C4: 113.3
C3-C4-C5: 115.4
C4-C5-C6: 110.3
C4-C5-C16: 115.0
C6-C5-C16: 110.8
C5-C6-O7: 109.2
C6-O7-C8: 113.4
O7-C8-C9: 110.7
O7-C8-C15: 107.5
C9-C8-C15: 103.7
C8-C9-C10: 102.7
C9-C10-C11: 103.8

C1CCCC(CO[C@@H]2CCNC2)CCC1:

bond: length (Å)
C1-C2: 1.530
C2-C3: 1.537
C3-C4: 1.533
C4-C5: 1.527
C5-C6: 1.520
C6-O7: 1.414
O7-C8: 1.422
C8-C9: 1.530
C9-C10: 1.549
C10-N11: 1.469
N11-C12: 1.461
C5-C13: 1.527
C13-C14: 1.531
C14-C15: 1.537
C15-C1: 1.529
C12-C8: 1.531
C1-H16: 1.093
C1-H17: 1.095
C2-H18: 1.091
C2-H19: 1.093
C3-H20: 1.090
C3-H21: 1.091
C4-H22: 1.096
C4-H23: 1.092
C5-H24: 1.093
C6-H25: 1.097
C6-H26: 1.098
C8-H27: 1.095
C9-H28: 1.089
C9-H29: 1.088
C10-H30: 1.090
C10-H31: 1.087
N11-H32: 1.014
C12-H33: 1.088
C12-H34: 1.093
C13-H35: 1.094
C13-H36: 1.095
C14-H37: 1.091
C14-H38: 1.090
C15-H39: 1.091
C15-H40: 1.094

angle: value (degrees)
C2-C1-C15: 118.1
C1-C2-C3: 115.1
C2-C3-C4: 115.3
C3-C4-C5: 117.6
C4-C5-C6: 109.3
C4-C5-C13: 115.4
C6-C5-C13: 108.1
C5-C6-O7: 109.5
C6-O7-C8: 113.1
O7-C8-C9: 107.4
O7-C8-C12: 110.6
C9-C8-C12: 102.7
C8-C9-C10: 104.6
C9-C10-N11: 107.3

C1CCCC(/N=N/[C@@]23CC[C@@H]2CSCN3)CC1:

bond: length (Å)
C1-C2: 1.525
C2-C3: 1.528
C3-C4: 1.529
C4-C5: 1.529
C5-N6: 1.472
N6=N7: 1.240
N7-C8: 1.470
C8-C9: 1.535
C9-C10: 1.548
C10-C11: 1.543
C11-C12: 1.515
C12-S13: 1.809
S13-C14: 1.804
C14-N15: 1.450
C5-C16: 1.527
C16-C17: 1.529
C17-C1: 1.528
C11-C8: 1.545
N15-C8: 1.447
C1-H18: 1.095
C1-H19: 1.092
C2-H20: 1.092
C2-H21: 1.094
C3-H22: 1.091
C3-H23: 1.094
C4-H24: 1.092
C4-H25: 1.094
C5-H26: 1.093
C9-H27: 1.090
C9-H28: 1.087
C10-H29: 1.087
C10-H30: 1.087
C11-H31: 1.092
C12-H32: 1.090
C12-H33: 1.090
C14-H34: 1.087
C14-H35: 1.097
N15-H36: 1.013
C16-H37: 1.092
C16-H38: 1.092
C17-H39: 1.091
C17-H40: 1.093

angle: value (degrees)
C2-C1-C17: 115.8
C1-C2-C3: 115.7
C2-C3-C4: 113.1
C3-C4-C5: 115.3
C4-C5-N6: 106.1
C4-C5-C16: 115.6
N6-C5-C16: 107.9
C5-N6-N7: 113.0
N6-N7-C8: 113.1
N7-C8-C9: 116.0
N7-C8-C11: 120.1
N7-C8-N15: 108.3
C9-C8-C11: 88.4
C9-C8-N15: 110.3

C1CCCC(NC[C@@H]2CN[C@@H]3CCSCC[C@H]23)CC1:

bond: length (Å)
C1-C2: 1.525
C2-C3: 1.527
C3-C4: 1.530
C4-C5: 1.528
C5-N6: 1.464
N6-C7: 1.457
C7-C8: 1.520
C8-C9: 1.545
C9-N10: 1.465
N10-C11: 1.468
C11-C12: 1.532
C12-C13: 1.525
C13-S14: 1.805
S14-C15: 1.808
C15-C16: 1.530
C16-C17: 1.526
C5-C18: 1.530
C18-C19: 1.530
C19-C1: 1.528
C17-C8: 1.558
C17-C11: 1.548
C1-H20: 1.092
C1-H21: 1.094
C2-H22: 1.092
C2-H23: 1.095
C3-H24: 1.091
C3-H25: 1.093
C4-H26: 1.094
C4-H27: 1.093
C5-H28: 1.103
N6-H29: 1.014
C7-H30: 1.101
C7-H31: 1.093
C8-H32: 1.095
C9-H33: 1.092
C9-H34: 1.087
N10-H35: 1.014
C11-H36: 1.092
C12-H37: 1.092
C12-H38: 1.092
C13-H39: 1.092
C13-H40: 1.090
C15-H41: 1.090
C15-H42: 1.092
C16-H43: 1.090
C16-H44: 1.093
C17-H45: 1.094
C18-H46: 1.094
C18-H47: 1.091
C19-H48: 1.094
C19-H49: 1.091

angle: value (degrees)
C2-C1-C19: 115.8
C1-C2-C3: 115.4
C2-C3-C4: 112.7
C3-C4-C5: 115.8
C4-C5-N6: 108.5
C4-C5-C18: 114.3
N6-C5-C18: 109.1
C5-N6-C7: 113.9
N6-C7-C8: 109.5
C7-C8-C9: 111.4
C7-C8-C17: 116.1
C9-C8-C17: 103.9
C8-C9-N10: 107.4
C9-N10-C11: 104.6